## Electron affinities of radicals (computed, gas phase, 298.15 K, ±1.9 kJ/mol)

radical,anion,electron affinity (kJ/mol)
[CH2]C(=O)C1(S)CC1,[CH2-]C(=O)C1(S)CC1,199
CC(=O)C1([S])CC1,CC(=O)C1([S-])CC1,226
C=C(C)[C]1CCCC1=O,C=C(C)[C-]1CCCC1=O,175
C=C(C)C1CC[CH]C1=O,C=C(C)C1CC[CH-]C1=O,175